Acidities of C=CC1COC(S(C)(=O)=O)C1, computed (gas phase, 298.15 K, from a machine-learned potential, ±0.5 kcal/mol):

ion formed: atom | deprotonation enthalpy (kcal/mol)
C=CC1COC(S([CH2-])(=O)=O)C1: C | 364.1
C=CC1CO[C-](S(C)(=O)=O)C1: C | 371.7